Electron affinities of radicals (computed, isolated molecules, 298.15 K, machine-learned potential, ±0.5 kcal/mol):

radical: anion, electron affinity (kcal/mol)
- C#CCC(=O)[CH]CO: C#CCC(=O)[CH-]CO, 54.1
- C#C[CH]C(=O)CCO: C#C[CH-]C(=O)CCO, 57.7
- C#CCC(=O)CC[O]: C#CCC(=O)CC[O-], 59.3
- [C]#CCC(=O)CCO: [C-]#CCC(=O)CCO, 78.9
- [O]B(O)c1cnccn1: [O-]B(O)c1cnccn1, 81.5